Calculated bond strengths of CC(=O)Oc1cc(C(C)=O)on1 (gas phase, 298.15 K, from a machine-learned potential, ±2 kJ/mol)

bond	radicals formed	bond dissociation enthalpy (kJ/mol)
C-O	C[C]=O (acetyl radical) + CC(=O)c1cc([O])no1	335
C-C	CC(=O)Oc1cc([C]=O)on1 + [CH3] (methyl radical)	371
C-C	[CH3] (methyl radical) + CC(=O)c1cc(O[C]=O)no1	398
C-H	[CH2]C(=O)c1cc(OC(C)=O)no1 + [H] (hydrogen atom)	400
C-H	[CH2]C(=O)Oc1cc(C(C)=O)on1 + [H] (hydrogen atom)	411
C-O	CC([O])=O + CC(=O)c1c[c]no1	430
C-C	CC(=O)Oc1c[c]on1 + C[C]=O (acetyl radical)	430
C-H	CC(=O)Oc1[c]c(C(C)=O)on1 + [H] (hydrogen atom)	513